Computed electron affinities of radicals (isolated molecules, 298.15 K, ±2 kJ/mol):

radical: anion | electron affinity (kJ/mol)
- Cc1nnn(B([O])O)n1: Cc1nnn(B([O-])O)n1 | 386.7